Conformers of C#CC[C@H](/C=C\F)OC=C, computed (isolated molecules, atoms numbered as in the SMILES, hydrogens last, ±0.004 eV)

| conformer | shape | ΔE (eV) |
| --- | --- | --- |
| 1 | C2-C3-C4-C5 -176°; C3-C4-C5-C6 116°; C3-C4-O8-C9 -162°; C4-O8-C9-C10 0° | 0.000 |
| 2 | C2-C3-C4-C5 -63°; C3-C4-C5-C6 126°; C3-C4-O8-C9 -169°; C4-O8-C9-C10 -171° | 0.034 |
| 3 | C2-C3-C4-C5 55°; C3-C4-C5-C6 108°; C3-C4-O8-C9 -78°; C4-O8-C9-C10 -2° | 0.039 |
| 4 | C2-C3-C4-C5 55°; C3-C4-C5-C6 127°; C3-C4-O8-C9 -168°; C4-O8-C9-C10 -172° | 0.052 |
| 5 | C2-C3-C4-C5 -66°; C3-C4-C5-C6 111°; C3-C4-O8-C9 -77°; C4-O8-C9-C10 158° | 0.070 |